# Computed heats of reaction (gas phase, 298.15 K, ±0.6 kcal/mol)

reaction: type | ΔH (kcal/mol)
CN(C)N1CCCO1 + chlorine, ClCl -> CN(C)N1OCCC1Cl + hydrogen chloride, Cl: chlorination of a saturated carbon | -30.0
CN(C)N1CCCO1 + chlorine, ClCl -> CN(CCl)N1CCCO1 + hydrogen chloride, Cl: chlorination of a saturated carbon | -31.3
dihydroxyborylcyclohexane, OB(O)C1CCCCC1 + chlorine, ClCl -> OB(O)C1CCCCC1Cl + hydrogen chloride, Cl: chlorination of a saturated carbon | -34.1
dihydroxyborylcyclohexane, OB(O)C1CCCCC1 + chlorine, ClCl -> OB(O)C1(Cl)CCCCC1 + hydrogen chloride, Cl: chlorination of a saturated carbon | -34.6
CS(=O)CCCC#N + chlorine, ClCl -> CS(=O)CCC(Cl)C#N + hydrogen chloride, Cl: chlorination of a saturated carbon | -24.1
CS(=O)CCCC#N + methane, C -> CCC#N + CCS(C)=O: exchange of groups with methane | 2.9
CS(=O)CCCC#N + chlorine, ClCl -> CS(=O)CC(Cl)CC#N + hydrogen chloride, Cl: chlorination of a saturated carbon | -27.9
CS(=O)CCCC#N + water, O -> CS(=O)CCCC(N)=O: addition of water to the C≡N bond | -20.5
CS(=O)CCCC#N + methane, C -> hydrogen cyanide, C#N + CCCCS(C)=O: exchange of groups with methane | 10.3
N#CCC=CC=O + hydrogen bromide, Br -> N#CCC(Br)CC=O: addition of hydrogen bromide to the C=C bond | -15.0
N#CCC=CC=O + hydrogen bromide, Br -> N#CCCC(Br)C=O: addition of hydrogen bromide to the C=C bond | -14.7
N#CCC=CC=O + water, O -> N#CCC=CC(O)O: hydration of the carbonyl group | -4.8
N#CCC=CC=O + methylamine, CN -> CN=CC=CCC#N + water, O: imine formation with methylamine | -6.4
N#CCC=CC=O + hydrogen, [H][H] -> N#CCC=CCO: hydrogenation of the C=O bond | -15.5
N#CCC=CC=O + hydrogen, [H][H] -> N#CCCCC=O: hydrogenation of the C=C bond | -29.3
N#CCC=CC=O + hydrogen cyanide, C#N -> N#CCC=CC(O)C#N: addition of hydrogen cyanide to the carbonyl group | -10.3
N#CCC=CC=O + chlorine, ClCl -> N#CC(Cl)C=CC=O + hydrogen chloride, Cl: chlorination of a saturated carbon | -21.8
C#CC1COC(=O)C1S + chlorine, ClCl -> C#CC1(Cl)COC(=O)C1S + hydrogen chloride, Cl: chlorination of a saturated carbon | -25.9
C#CC1COC(=O)C1S + chlorine, ClCl -> C#CC1COC(=O)C1(S)Cl + hydrogen chloride, Cl: chlorination of a saturated carbon | -25.8
C#CC1COC(=O)C1S + methane, C -> acetylene, C#C + CC1COC(=O)C1S: exchange of groups with methane | 4.5
C#CC1COC(=O)C1S + hydrogen, [H][H] -> C=CC1COC(=O)C1S: hydrogenation of the C#C bond to C=C | -42.1
O=CN1CCC(F)C1 + chlorine, ClCl -> O=CN1CCC(F)C1Cl + hydrogen chloride, Cl: chlorination of a saturated carbon | -31.5
O=CN1CCC(F)C1 + hydrogen peroxide, OO -> O=C(O)N1CCC(F)C1 + water, O: oxidation of the C(=O)-H group with hydrogen peroxide | -83.5
O=CN1CCC(F)C1 + chlorine, ClCl -> O=CN1CC(F)C(Cl)C1 + hydrogen chloride, Cl: chlorination of a saturated carbon | -28.6
COCSCF + hydrogen peroxide, OO -> COCS(=O)CF + water, O: oxidation of the sulfur atom with hydrogen peroxide | -44.6
COCSCF + chlorine, ClCl -> COC(Cl)SCF + hydrogen chloride, Cl: chlorination of a saturated carbon | -29.4
COCSCF + chlorine, ClCl -> FCSCOCCl + hydrogen chloride, Cl: chlorination of a saturated carbon | -31.6